**Calculated effects of one substituent (isolated molecules, 298.15 K, from a machine-learned potential, ±2 kJ/mol)**

Bond dissociation enthalpy:

| substituent | molecule | product | bond dissociation enthalpy (kJ/mol) |
| --- | --- | --- | --- |
| ethynyl | C#Cc1ccccc1Cl | C#Cc1[c]cccc1Cl + [H] | 477.2 |
| acetamido | CC(=O)Nc1ccccc1Cl | CC(=O)Nc1[c]cccc1Cl + [H] | 473.4 |
| methylsulfonyl | CS(=O)(=O)c1ccccc1Cl | CS(=O)(=O)c1[c]cccc1Cl + [H] | 481.2 |
| carboxy | O=C(O)c1ccccc1Cl | O=C(O)c1[c]cccc1Cl + [H] | 474.6 |
| methyl | Cc1ccccc1Cl | Cc1[c]cccc1Cl + [H] | 471.2 |
| acetoxy | CC(=O)Oc1ccccc1Cl | CC(=O)Oc1[c]cccc1Cl + [H] | 480.0 |
| methoxycarbonyl | COC(=O)c1ccccc1Cl | COC(=O)c1[c]cccc1Cl + [H] | 474.6 |
| fluoro | Fc1ccccc1Cl | Fc1[c]cccc1Cl + [H] | 482.0 |

| substituent | molecule | product | bond dissociation enthalpy (kJ/mol) |
| --- | --- | --- | --- |
| trifluoromethyl | C=CCC(=O)CC(F)(F)F | C=C[CH]C(=O)CC(F)(F)F + [H] | 336.8 |
| amino | C=CCC(=O)CN | C=C[CH]C(=O)CN + [H] | 336.8 |
| acetamido | C=CCC(=O)CNC(C)=O | C=C[CH]C(=O)CNC(C)=O + [H] | 334.9 |
| mercapto | C=CCC(=O)CS | C=C[CH]C(=O)CS + [H] | 336.4 |
| methoxy | C=CCC(=O)COC | C=C[CH]C(=O)COC + [H] | 335.4 |
| hydroxy | C=CCC(=O)CO | C=C[CH]C(=O)CO + [H] | 335.2 |
| methylsulfonyl | C=CCC(=O)CS(C)(=O)=O | C=C[CH]C(=O)CS(C)(=O)=O + [H] | 336.9 |
| bromo | C=CCC(=O)CBr | C=C[CH]C(=O)CBr + [H] | 335.3 |

Deprotonation enthalpy:

| substituent | molecule | product | deprotonation enthalpy (kJ/mol) |
| --- | --- | --- | --- |
| cyanomethyl | N#CCC(N)C(=O)NCOC(F)(F)F | N#CCC(N)C(=O)[N-]COC(F)(F)F | 1405.9 |
| formyl | NC(C=O)C(=O)NCOC(F)(F)F | NC(C=O)C(=O)[N-]COC(F)(F)F | 1414.8 |
| H | NCC(=O)NCOC(F)(F)F | NCC(=O)[N-]COC(F)(F)F | 1447.6 |
| carbamoyl | NC(=O)C(N)C(=O)NCOC(F)(F)F | NC(=O)C(N)C(=O)[N-]COC(F)(F)F | 1413.6 |
| vinyl | C=CC(N)C(=O)NCOC(F)(F)F | C=CC(N)C(=O)[N-]COC(F)(F)F | 1435.7 |
| trimethylsilyl | C[Si](C)(C)C(N)C(=O)NCOC(F)(F)F | C[Si](C)(C)C(N)C(=O)[N-]COC(F)(F)F | 1444.2 |